**Calculated bonds broken and formed (isolated molecules, 298.15 K, bond dissociation enthalpies in kJ/mol, ±2 kJ/mol)**

C#Cc1cccc(C(=O)OCC(N)=O)c1 + hydrogen fluoride, F -> C#Cc1cccc(C(=O)OCF)c1 + formamide, NC=O
Broken: C-C in C#Cc1cccc(C(=O)OCC(N)=O)c1 356.4, F-H in hydrogen fluoride, F 570.3
Formed: C-F in C#Cc1cccc(C(=O)OCF)c1 479.2, C-H in formamide, NC=O 392.6
ΔH = 926.7 - 871.8 = 54.9 kJ/mol

CSC1CCC(C(C)(C)C)CC1 + hydrogen chloride, Cl -> CSC1CCC(C(C)(C)CCl)CC1 + hydrogen, [H][H]
Broken: C-H in CSC1CCC(C(C)(C)C)CC1 424.8, Cl-H in hydrogen chloride, Cl 431.1
Formed: C-Cl in CSC1CCC(C(C)(C)CCl)CC1 358.1, H-H in hydrogen, [H][H] 435.4
ΔH = 855.9 - 793.5 = 62.4 kJ/mol